## Computed isomers (gas phase, 298.15 K)

### C9H18O2 (±0.9 kJ/mol)

{"isomer": "CCO[C@@H]1C[C@H](CC)[C@H](O)C1", "delta_h_relative_to_the_lowest_isomer_listed_kj_per_mol": 0}
{"isomer": "CCO[C@@H]1C[C@@H](CC)[C@H](O)C1", "delta_h_relative_to_the_lowest_isomer_listed_kj_per_mol": 2}
{"isomer": "CCO[C@@H]1C[C@@H](CC)[C@@H](O)C1", "delta_h_relative_to_the_lowest_isomer_listed_kj_per_mol": 7}
{"isomer": "CCO[C@@H]1C[C@H](CC)[C@@H](O)C1", "delta_h_relative_to_the_lowest_isomer_listed_kj_per_mol": 8}

### C9H22NOPSi (±2 kJ/mol)

{"isomer": "CN(CP(C)C)C(=O)C[Si](C)(C)C", "delta_h_relative_to_the_lowest_isomer_listed_kj_per_mol": 0}
{"isomer": "CO/C(CP(C)C)=N/C[Si](C)(C)C", "delta_h_relative_to_the_lowest_isomer_listed_kj_per_mol": 81}

### C5H15NSi (±1.4 kJ/mol)

{"isomer": "CC(C)(C)C[SiH2]N", "delta_h_relative_to_the_lowest_isomer_listed_kj_per_mol": 0}
{"isomer": "C[Si](C)(C)CCN", "delta_h_relative_to_the_lowest_isomer_listed_kj_per_mol": 6}
{"isomer": "C[C@@H](N)[Si](C)(C)C", "delta_h_relative_to_the_lowest_isomer_listed_kj_per_mol": 13}
{"isomer": "CCC[SiH2]N(C)C", "delta_h_relative_to_the_lowest_isomer_listed_kj_per_mol": 81}
{"isomer": "CC(C)C[SiH2]CN", "delta_h_relative_to_the_lowest_isomer_listed_kj_per_mol": 109}
{"isomer": "CC(C)C[C@@H](N)[SiH3]", "delta_h_relative_to_the_lowest_isomer_listed_kj_per_mol": 136}
{"isomer": "CC[SiH2]CN(C)C", "delta_h_relative_to_the_lowest_isomer_listed_kj_per_mol": 157}
{"isomer": "CN(C)CCC[SiH3]", "delta_h_relative_to_the_lowest_isomer_listed_kj_per_mol": 172}

### C11H10N6OS (±3 kJ/mol)

{"isomer": "Cc1ncc(NC(=O)NCc2cnsn2)cc1C#N", "delta_h_relative_to_the_lowest_isomer_listed_kj_per_mol": 0}
{"isomer": "Nc1nccc2ncnc(CCc3onnc3S)c12", "delta_h_relative_to_the_lowest_isomer_listed_kj_per_mol": 159}
{"isomer": "OCCn1nnnc1/C=C/c1cnc2sncc2c1", "delta_h_relative_to_the_lowest_isomer_listed_kj_per_mol": 214}
{"isomer": "N#C[C@@H]1CSC[C@@H]2C[C@@]21/N=N/C(=O)c1ccnnn1", "delta_h_relative_to_the_lowest_isomer_listed_kj_per_mol": 472}
{"isomer": "O/N=C\\n1cc(C#C[C@@H]2c3c[nH]nc3C[C@H]2S)nn1", "delta_h_relative_to_the_lowest_isomer_listed_kj_per_mol": 523}